Bond dissociation enthalpy by substituent, calculated (isolated molecules, 298.15 K, machine-learned potential, ±0.5 kcal/mol):

| substituent | molecule | product | bond dissociation enthalpy (kcal/mol) |
| --- | --- | --- | --- |
| H | CC(=O)OC(C)CCCl | [CH2]C(=O)OC(C)CCCl + [H] | 98.5 |
| trifluoromethyl | CC(CCCl)OC(=O)CC(F)(F)F | CC(CCCl)OC(=O)[CH]C(F)(F)F + [H] | 100.5 |
| methoxymethyl | COCCC(=O)OC(C)CCCl | COC[CH]C(=O)OC(C)CCCl + [H] | 96.2 |
| dihydroxyboryl | CC(CCCl)OC(=O)CB(O)O | CC(CCCl)OC(=O)[CH]B(O)O + [H] | 93.9 |
| nitro | CC(CCCl)OC(=O)C[N+](=O)[O-] | CC(CCCl)OC(=O)[CH][N+](=O)[O-] + [H] | 99.8 |
| formyl | CC(CCCl)OC(=O)CC=O | CC(CCCl)OC(=O)[CH]C=O + [H] | 91.6 |